Geometry, computed (isolated molecules, Å, at the energy minimum)

C1C[C@@H](CO[C@@H]2CCCS2)C[C@H]2CCNC[C@]23CCC[C@H]3C1, C19H33NOS

55
C1C[C@@H](CO[C@@H]2CCCS2)C[C@H]2CCNC[C@]23CCC[C@H]3C1 C19H33NOS
H 1.3059 5.5487 0.1781
C 2.4568 -3.3381 1.2173
N -0.5984 -1.8836 3.1699
H 1.2271 -1.7067 -1.0944
C -0.4010 -3.1052 -1.0908
H 2.7140 -1.2028 1.1072
H 0.7518 5.5173 -2.2529
H 1.1902 0.2540 0.4246
C -0.4156 -2.4506 1.8379
C 0.6049 4.8136 -0.2156
H -1.7958 -0.3033 0.3273
H 1.1182 0.2909 2.8263
C 0.3144 -0.2251 0.8788
H -1.8639 -0.3285 2.6589
H -1.0504 1.2684 0.2565
C -0.8344 5.2864 -0.0442
H -0.5522 3.7218 -3.2115
H 1.4957 -4.5342 -0.3362
H -1.3884 -2.4183 1.3460
H -0.6926 -3.9738 -0.4926
C 0.1603 0.3320 2.3028
H -0.9389 -0.0678 4.1248
C 1.9066 -3.5332 -0.2005
H -0.1278 1.3854 2.2519
C 0.6325 -1.7393 0.9607
H 3.5348 -3.4801 1.2759
H 2.0670 -1.7300 2.6509
C -0.3564 3.6903 -2.1364
C -1.6657 -2.3006 -1.3811
S -1.8244 4.3915 -1.2928
H -0.0347 -3.5149 -2.0381
H -1.2300 5.0727 0.9454
C -0.6791 0.0984 -1.4959
C -0.8840 0.2139 0.0247
H -2.5060 -0.6145 -2.3634
C 2.0355 -1.9204 1.5786
C -1.5019 -1.0070 -2.1692
H 0.2360 -2.0372 3.7220
C -1.0049 1.4183 -2.1676
C 0.7996 4.5740 -1.7073
H -2.0157 1.7420 -1.8903
O -0.0579 2.3791 -1.7359
C -0.8743 -0.4516 3.1064
H -0.9255 6.3539 -0.2371
H 2.0037 -4.0524 1.9055
H -1.0666 -1.2258 -3.1489
H -2.3350 -2.9523 -1.9482
C 0.8110 -2.4504 -0.4134
H 0.7539 3.8751 0.3181
H 1.7428 4.0794 -1.9347
H -2.1943 -2.0869 -0.4528
H 2.6952 -3.4152 -0.9436
H -0.9606 1.3239 -3.2601
H -0.1618 -3.5064 1.9477
H 0.3802 -0.0746 -1.6889

Rotational constants (GHz): 0.445, 0.146, 0.133

C1C[C@@H](CO[C@H]2CCCS2)C[C@@H]2CCNC[C@@]23CCC[C@H]3C1, C19H33NOS

55
C1C[C@@H](CO[C@H]2CCCS2)C[C@@H]2CCNC[C@@]23CCC[C@H]3C1 C19H33NOS
S -4.7172 -1.7028 0.5957
H 1.1003 -2.5189 -2.9400
H 0.4991 -0.7672 0.3649
C 2.9801 -0.3863 1.1998
H -0.3224 -0.5080 -3.6163
H -2.6445 -1.5593 -1.1977
C 0.9153 -1.6505 -2.3065
C -0.1323 0.8406 -0.9395
C 0.4005 1.0316 1.5046
H 2.7593 -1.0343 -3.2340
H -2.6088 -1.6030 1.7292
H 5.0188 -0.3961 0.4668
H -6.5075 -0.1197 0.2600
C 4.1938 -1.0978 0.6122
C 2.2906 0.3504 0.0164
H -0.7674 1.6209 -0.5199
C -0.4433 -1.0642 -2.6836
H 2.9760 -2.3957 -0.5918
H 2.2949 -1.1397 1.5999
H 4.5550 -1.9065 1.2466
O -2.5110 -0.1439 0.2896
H 2.6620 3.4424 1.2547
H 0.3438 3.0119 0.6555
H -5.5715 1.4335 2.2491
N 2.3212 2.4913 1.2565
H 0.8638 0.5443 2.3636
H 3.8033 1.8819 -0.0568
C -1.8823 -0.9913 -0.6549
H 0.4700 1.3380 -1.6998
H -1.8254 0.4656 -2.1614
H -1.2425 -1.7132 -0.1302
C -5.0128 0.7851 1.5747
C 2.0668 -0.6434 -2.4839
H -4.6877 1.3762 0.7194
H -3.0262 0.9053 2.4874
H 3.2226 0.2994 2.0085
C 3.6671 -1.5601 -0.7356
C -3.2425 -0.8437 1.2621
C 2.9149 -0.3312 -1.2548
H 2.2983 2.3136 -0.8745
H 1.6781 0.2810 -2.9114
H 0.6505 2.9781 2.3933
C -1.0873 -0.1479 -1.6362
H -0.6806 1.0015 1.6420
C -3.7933 0.1696 2.2481
H -4.0856 -0.3464 3.1636
C -5.8733 -0.3816 1.1028
H -6.4971 -0.7637 1.9092
C 0.7514 0.2825 0.2049
C 0.8773 2.4742 1.4534
H 4.4401 -1.8864 -1.4329
C 2.7156 1.8258 0.0222
H 0.8902 -2.0342 -1.2852
H 3.6870 0.3649 -1.6041
H -1.1456 -1.8728 -2.9054

Rotational constants (GHz): 0.468, 0.147, 0.128

N#Cc1cccc(NCO)c1, C8H8N2O

19
N#Cc1cccc(NCO)c1 C8H8N2O
C 0.4815 -0.2294 0.5505
O -0.9144 2.1674 2.0080
N -1.3502 1.2168 -0.1142
C 2.3272 -1.6842 1.2082
N 3.0410 -2.0983 2.0207
H -2.7917 1.8570 1.1880
C -0.2590 -0.1922 -1.7421
H -0.7288 2.9704 1.5152
H -2.0529 1.3454 -0.8200
C -0.3863 0.2631 -0.4245
H 0.7827 -1.4695 -3.1006
C 1.4429 -1.1778 0.1965
C 0.7052 -1.1286 -2.0784
H -1.8826 0.4443 1.7679
C 1.5662 -1.6370 -1.1132
H 2.3181 -2.3697 -1.3623
H 0.4324 0.1350 1.5655
H -0.9266 0.1928 -2.5024
C -1.8047 1.3947 1.2371

Rotational constants (GHz): 1.618, 0.805, 0.550

CC(C)c1nc(C(C)(C)C)cs1, C10H17NS

29
CC(C)c1nc(C(C)(C)C)cs1 C10H17NS
H 1.7198 1.9982 1.3306
H 2.6119 0.8223 2.3066
H 0.8576 0.6680 2.1111
H 2.9324 -1.5266 1.4959
H -3.2128 1.9556 -0.2743
H -4.1242 -1.6669 0.0429
C -3.0587 -1.5094 -0.1218
H 3.2576 1.5312 -0.6338
C 0.8196 0.2263 -0.5490
C -3.3680 0.9726 0.1687
H -4.4358 0.8318 0.3335
C 2.1018 -1.3964 0.8007
H 1.1827 -1.7131 1.2906
H 4.1340 0.3673 0.3603
C -2.8188 -0.1324 -0.7329
S -0.7524 0.6562 -2.4870
H 1.6804 0.9496 -2.4424
H 3.4868 -0.1299 -1.2030
H -3.3234 -0.0789 -1.7004
C 1.7825 0.9455 1.6087
H 2.2709 -2.0408 -0.0625
C -1.3526 0.0875 -0.9709
N -0.4342 -0.0898 -0.0678
C 3.2939 0.4861 -0.3240
H -2.8608 0.9480 1.1325
H -2.5420 -1.5856 0.8334
C 0.8363 0.6532 -1.8454
H -2.6876 -2.2997 -0.7727
C 2.0030 0.0701 0.3723

Rotational constants (GHz): 1.322, 0.531, 0.451

Cl[C@@H]1C[C@@H]1Cc1ccccc1, C10H11Cl

22
Cl[C@@H]1C[C@@H]1Cc1ccccc1 C10H11Cl
C -3.1718 -0.6944 0.5911
Cl 1.9746 -0.9418 -2.3973
C 1.5113 0.9378 -0.3246
C -2.5777 0.2169 1.4572
H 1.6078 -1.1007 0.3094
H -2.8301 -2.1635 -0.9354
H 0.9479 1.8528 -0.1897
H -3.1890 0.8054 2.1269
C -2.3757 -1.4507 -0.2615
C -0.9939 -1.2944 -0.2518
C 1.9199 0.6880 -1.7453
H 1.6113 1.3919 -2.5005
H 3.6336 0.3257 -0.4203
H 1.4449 0.0644 1.6141
H -0.3792 -1.8794 -0.9225
C 2.9514 1.0986 -0.7434
H -0.7363 1.0716 2.1497
C -0.3877 -0.3852 0.6143
C -1.1955 0.3666 1.4676
C 1.1048 -0.1804 0.6061
H 3.3750 2.0879 -0.8275
H -4.2456 -0.8170 0.5834

Rotational constants (GHz): 1.977, 0.556, 0.464

Cl[C@@H]1C[C@H]1Cc1ccccc1, C10H11Cl

22
Cl[C@@H]1C[C@H]1Cc1ccccc1 C10H11Cl
H 2.4168 0.1380 0.3116
C -0.3065 -1.4629 1.7701
C -0.6283 1.5298 0.1778
H -0.3575 0.4125 -3.5020
H -2.4013 2.5751 -0.4243
C 0.5167 0.3189 -1.5461
C 1.4441 0.2368 0.7971
H 0.7444 -3.2228 0.9493
C -0.4393 0.7253 -2.4706
H 1.3411 -0.3071 -1.8636
H -0.7000 1.8514 1.2092
H -1.1042 -0.8035 1.4669
H 1.5527 0.9895 1.5802
C -1.4967 1.5348 -2.0697
H 0.1138 -2.0511 -0.3082
C -1.5872 1.9394 -0.7426
C 0.4308 -2.2181 0.7112
C 1.1030 -1.0893 1.4541
Cl -0.6562 -2.2506 3.2995
H -2.2400 1.8526 -2.7868
C 0.4327 0.7110 -0.2099
H 1.8211 -1.4097 2.1969

Rotational constants (GHz): 2.030, 0.503, 0.470